**Bond dissociation enthalpies, calculated (gas phase, 298.15 K, some bonds left out, from a machine-learned potential, ±0.5 kcal/mol)**

CC(C)c1ccc(O)o1:

bond	radicals formed	bond dissociation enthalpy (kcal/mol)
C-C	[CH3] + C[CH]c1ccc(O)o1	72.6
C-O	CC(C)c1cc[c]o1 + [OH]	117.1
C-H	[CH2]C(C)c1ccc(O)o1 + [H]	102.3
C-H	C[C](C)c1ccc(O)o1 + [H]	81.6
C-H	CC(C)c1[c]cc(O)o1 + [H]	119.5
C-H	CC(C)c1c[c]c(O)o1 + [H]	121.3
O-H	CC(C)c1ccc([O])o1 + [H]	64.7

CC(C)(C)c1ncccc1C=O:

bond	radicals formed	bond dissociation enthalpy (kcal/mol)
C-C	[CH3] + C[C](C)c1ncccc1C=O	74.3
C-C	C[C](C)C + O=Cc1[c]nccc1	90.1
C-C	CC(C)(C)c1[c]cccn1 + [CH]=O	91.3
C-H	[CH2]C(C)(C)c1ncccc1C=O + [H]	99.5
C-H	CC(C)(C)c1n[c]ccc1C=O + [H]	106.5
C-H	CC(C)(C)c1nc[c]cc1C=O + [H]	113.6
C-H	CC(C)(C)c1ncc[c]c1C=O + [H]	113.0
C-H	CC(C)(C)c1ncccc1[C]=O + [H]	87.8

C#CCc1ccc(Cl)cc1:

bond	radicals formed	bond dissociation enthalpy (kcal/mol)
C-C	[C]#C + [CH2]c1ccc(Cl)cc1	111.2
C-C	C#C[CH2] + Clc1cc[c]cc1	91.0
C-Cl	C#CCc1cc[c]cc1 + [Cl]	97.1
C-H	[C]#CCc1ccc(Cl)cc1 + [H]	133.0
C-H	C#C[CH]c1ccc(Cl)cc1 + [H]	78.7
C-H	C#CCc1[c]cc(Cl)cc1 + [H]	113.1
C-H	C#CCc1c[c]c(Cl)cc1 + [H]	114.5

OOC1CC(F)CO1:

bond	radicals formed	bond dissociation enthalpy (kcal/mol)
O-O	[OH] + [O]C1CC(F)CO1	45.8
C-O	[O]O + FC1C[CH]OC1	75.0
C-F	OOC1C[CH]CO1 + [F]	112.7
O-H	[O]OC1CC(F)CO1 + [H]	88.9
C-H	OOC1[CH]C(F)CO1 + [H]	101.5
C-H	OOC1C[C](F)CO1 + [H]	101.3
C-H	OOC1CC(F)[CH]O1 + [H]	95.3

CCOC(=O)c1cccc(C(N)=O)c1:

bond	radicals formed	bond dissociation enthalpy (kcal/mol)
C-C	[CH3] + [CH2]OC(=O)c1cccc(C(N)=O)c1	90.7
C-O	[CH2]C + NC(=O)c1cccc(C([O])=O)c1	90.4
C-O	CC[O] + NC(=O)c1cccc([C]=O)c1	101.2
C-C	CCO[C]=O + NC(=O)c1c[c]ccc1	107.9
C-C	CCOC(=O)c1c[c]ccc1 + N[C]=O	100.9
C-N	CCOC(=O)c1cccc([C]=O)c1 + [NH2]	98.7
C-H	[CH2]COC(=O)c1cccc(C(N)=O)c1 + [H]	103.0
C-H	C[CH]OC(=O)c1cccc(C(N)=O)c1 + [H]	97.7
C-H	CCOC(=O)c1[c]ccc(C(N)=O)c1 + [H]	113.9
C-H	CCOC(=O)c1c[c]cc(C(N)=O)c1 + [H]	113.1
C-H	CCOC(=O)c1cc[c]c(C(N)=O)c1 + [H]	111.6
N-H	CCOC(=O)c1cccc(C([NH])=O)c1 + [H]	111.0
C-H	CCOC(=O)c1[c]c(C(N)=O)ccc1 + [H]	111.9

C=CC(OC#N)C1CCC1:

bond	radicals formed	bond dissociation enthalpy (kcal/mol)
C-C	[CH]=C + N#CO[CH]C1CCC1	101.2
C-O	C=C[CH]C1CCC1 + N#C[O]	54.8
C-O	C=CC([O])C1CCC1 + [C]#N	111.0
C-C	C=C[CH]OC#N + [CH]1CCC1	79.7
C-H	[CH]=CC(OC#N)C1CCC1 + [H]	111.8
C-H	C=[C]C(OC#N)C1CCC1 + [H]	110.0
C-H	C=C[C](OC#N)C1CCC1 + [H]	85.0
C-H	C=CC(OC#N)[C]1CCC1 + [H]	98.9
C-H	C=CC(OC#N)C1[CH]CC1 + [H]	100.6
C-H	C=CC(OC#N)C1C[CH]C1 + [H]	100.4

C=C(C)C=COC[SiH3]:

bond	radicals formed	bond dissociation enthalpy (kcal/mol)
C-C	C=[C]C=COC[SiH3] + [CH3]	94.9
C-C	C=[C]C + [CH]=COC[SiH3]	115.7
C-O	[CH]=CC(=C)C + [O]C[SiH3]	93.3
C-O	C=C(C)C=C[O] + [CH2][SiH3]	50.6
C-Si	[CH2]OC=CC(=C)C + [SiH3]	80.5
C-H	[CH]=C(C)C=COC[SiH3] + [H]	112.8
C-H	[CH2]C(=C)C=COC[SiH3] + [H]	90.9
C-H	C=C(C)[C]=COC[SiH3] + [H]	105.0
C-H	C=C(C)C=[C]OC[SiH3] + [H]	109.7
C-H	C=C(C)C=CO[CH][SiH3] + [H]	91.8
Si-H	C=C(C)C=COC[SiH2] + [H]	92.9

OCc1ccc2nc(Br)[nH]c2c1:

bond	radicals formed	bond dissociation enthalpy (kcal/mol)
C-O	[OH] + [CH2]c1ccc2nc(Br)[nH]c2c1	81.2
C-C	[CH2]O + Brc1nc2cc[c]cc2[nH]1	99.7
C-Br	OCc1ccc2n[c][nH]c2c1 + [Br]	83.4
O-H	[O]Cc1ccc2nc(Br)[nH]c2c1 + [H]	104.6
C-H	O[CH]c1ccc2nc(Br)[nH]c2c1 + [H]	82.8
C-H	OCc1[c]cc2nc(Br)[nH]c2c1 + [H]	113.1
C-H	OCc1c[c]c2nc(Br)[nH]c2c1 + [H]	114.8
N-H	OCc1ccc2c(c1)[N]C(Br)=N2 + [H]	98.4
C-H	OCc1[c]c2[nH]c(Br)nc2cc1 + [H]	114.7